**Computed enthalpies of homolysis (gas phase, 298.15 K, ±1.9 kJ/mol)**

COC1CCC(CO)C1:

| bond | radicals formed | enthalpy of homolysis (kJ/mol) |
| --- | --- | --- |
| C-O | methyl radical ([CH3]) + [O]C1CCC(CO)C1 | 352 |
| C-O | methoxy radical (C[O]) + OCC1C[CH]CC1 | 362 |
| C-C | COC1C[CH]CC1 + [CH2]O | 360 |
| C-O | [CH2]C1CCC(OC)C1 + hydroxyl radical ([OH]) | 403 |
| C-H | [CH2]OC1CCC(CO)C1 + hydrogen atom ([H]) | 403 |
| C-H | CO[C]1CCC(CO)C1 + hydrogen atom ([H]) | 404 |
| C-H | COC1[CH]CC(CO)C1 + hydrogen atom ([H]) | 417 |
| C-H | COC1C[CH]C(CO)C1 + hydrogen atom ([H]) | 408 |
| C-H | COC1CC[C](CO)C1 + hydrogen atom ([H]) | 408 |
| C-H | COC1CCC([CH]O)C1 + hydrogen atom ([H]) | 390 |
| O-H | COC1CCC(C[O])C1 + hydrogen atom ([H]) | 444 |
| C-H | COC1[CH]C(CO)CC1 + hydrogen atom ([H]) | 413 |

COC1CCC(F)C1:

| bond | radicals formed | enthalpy of homolysis (kJ/mol) |
| --- | --- | --- |
| C-O | methyl radical ([CH3]) + [O]C1CCC(F)C1 | 349 |
| C-O | methoxy radical (C[O]) + FC1C[CH]CC1 | 354 |
| C-F | COC1C[CH]CC1 + fluorine atom ([F]) | 475 |
| C-H | [CH2]OC1CCC(F)C1 + hydrogen atom ([H]) | 399 |
| C-H | CO[C]1CCC(F)C1 + hydrogen atom ([H]) | 396 |
| C-H | COC1[CH]CC(F)C1 + hydrogen atom ([H]) | 414 |
| C-H | COC1C[CH]C(F)C1 + hydrogen atom ([H]) | 412 |
| C-H | COC1CC[C](F)C1 + hydrogen atom ([H]) | 414 |
| C-H | COC1[CH]C(F)CC1 + hydrogen atom ([H]) | 416 |

COC1CCC(OC)C1:

| bond | radicals formed | enthalpy of homolysis (kJ/mol) |
| --- | --- | --- |
| C-O | methyl radical ([CH3]) + COC1CCC([O])C1 | 349 |
| C-O | methoxy radical (C[O]) + COC1C[CH]CC1 | 355 |
| C-H | [CH2]OC1CCC(OC)C1 + hydrogen atom ([H]) | 399 |
| C-H | CO[C]1CCC(OC)C1 + hydrogen atom ([H]) | 397 |
| C-H | COC1[CH]CC(OC)C1 + hydrogen atom ([H]) | 410 |
| C-H | COC1[CH]C(OC)CC1 + hydrogen atom ([H]) | 416 |

methoxycyclopentane (COC1CCCC1):

| bond | radicals formed | enthalpy of homolysis (kJ/mol) |
| --- | --- | --- |
| C-O | methyl radical ([CH3]) + [O]C1CCCC1 | 342 |
| C-O | methoxy radical (C[O]) + [CH]1CCCC1 | 349 |
| C-H | [CH2]OC1CCCC1 + hydrogen atom ([H]) | 400 |
| C-H | CO[C]1CCCC1 + hydrogen atom ([H]) | 390 |
| C-H | COC1[CH]CCC1 + hydrogen atom ([H]) | 406 |
| C-H | COC1C[CH]CC1 + hydrogen atom ([H]) | 402 |

dimethylphosphinocyclopentane (CP(C)C1CCCC1):

| bond | radicals formed | enthalpy of homolysis (kJ/mol) |
| --- | --- | --- |
| C-P | methyl radical ([CH3]) + C[P]C1CCCC1 | 312 |
| C-P | C[P]C + [CH]1CCCC1 | 289 |
| C-H | [CH2]P(C)C1CCCC1 + hydrogen atom ([H]) | 407 |
| C-H | CP(C)[C]1CCCC1 + hydrogen atom ([H]) | 384 |
| C-H | CP(C)C1[CH]CCC1 + hydrogen atom ([H]) | 400 |
| C-H | CP(C)C1C[CH]CC1 + hydrogen atom ([H]) | 402 |

CSC1CCC(N)C1:

| bond | radicals formed | enthalpy of homolysis (kJ/mol) |
| --- | --- | --- |
| C-S | methyl radical ([CH3]) + NC1CCC([S])C1 | 305 |
| C-S | C[S] + NC1C[CH]CC1 | 295 |
| C-N | CSC1C[CH]CC1 + amino radical ([NH2]) | 353 |
| C-H | [CH2]SC1CCC(N)C1 + hydrogen atom ([H]) | 391 |
| C-H | CS[C]1CCC(N)C1 + hydrogen atom ([H]) | 381 |
| C-H | CSC1[CH]CC(N)C1 + hydrogen atom ([H]) | 404 |
| C-H | CSC1C[CH]C(N)C1 + hydrogen atom ([H]) | 407 |
| C-H | CSC1CC[C](N)C1 + hydrogen atom ([H]) | 380 |
| N-H | CSC1CCC([NH])C1 + hydrogen atom ([H]) | 422 |
| C-H | CSC1[CH]C(N)CC1 + hydrogen atom ([H]) | 409 |

chlorocyclopentane (ClC1CCCC1):

| bond | radicals formed | enthalpy of homolysis (kJ/mol) |
| --- | --- | --- |
| C-Cl | chlorine atom ([Cl]) + [CH]1CCCC1 | 349 |
| C-H | Cl[C]1CCCC1 + hydrogen atom ([H]) | 399 |
| C-H | ClC1[CH]CCC1 + hydrogen atom ([H]) | 400 |
| C-H | ClC1C[CH]CC1 + hydrogen atom ([H]) | 405 |

FC1CCC(C2CC2)C1:

| bond | radicals formed | enthalpy of homolysis (kJ/mol) |
| --- | --- | --- |
| C-F | fluorine atom ([F]) + [CH]1CCC(C2CC2)C1 | 472 |
| C-C | FC1C[CH]CC1 + [CH]1CC1 | 399 |
| C-H | F[C]1CCC(C2CC2)C1 + hydrogen atom ([H]) | 412 |
| C-H | FC1[CH]CC(C2CC2)C1 + hydrogen atom ([H]) | 411 |
| C-H | FC1C[CH]C(C2CC2)C1 + hydrogen atom ([H]) | 404 |
| C-H | FC1CC[C](C2CC2)C1 + hydrogen atom ([H]) | 391 |
| C-H | FC1CCC([C]2CC2)C1 + hydrogen atom ([H]) | 444 |
| C-H | FC1CCC(C2[CH]C2)C1 + hydrogen atom ([H]) | 455 |
| C-H | FC1[CH]C(C2CC2)CC1 + hydrogen atom ([H]) | 410 |